Vibrations, calculated (isolated molecules, harmonic)

**CC(=O)NCC(=N)CN, C5H11N3O**

Frequencies (harmonic, cm-1): 32, 54, 69, 106, 116, 184, 213, 259, 286, 372, 437, 480, 516, 622, 652, 664, 814, 832, 898, 991, 1007, 1020, 1038, 1058, 1062, 1123, 1177, 1187, 1251, 1259, 1322, 1350, 1396, 1410, 1458, 1482, 1489, 1493, 1506, 1552, 1664, 1717, 1739, 3004, 3026, 3048, 3059, 3073, 3145, 3147, 3432, 3528, 3610, 3617
Zero-point energy: 107.3 kcal/mol
Entropy at 298.15 K (vibrations below 60 cm^-1 counted as 60): 430.3 J/(mol K)
Rotational constants (GHz): 4.949, 0.664, 0.594

**CC(=O)NCC(=N)N(C)C, C6H13N3O**

Frequencies (harmonic, cm-1): 32, 54, 72, 98, 109, 152, 189, 210, 220, 279, 282, 410, 449, 507, 524, 557, 594, 646, 662, 813, 837, 958, 996, 1015, 1027, 1062, 1088, 1115, 1129, 1168, 1178, 1240, 1274, 1289, 1319, 1362, 1406, 1450, 1458, 1482, 1489, 1494, 1501, 1503, 1516, 1524, 1536, 1552, 1669, 1732, 3002, 3009, 3034, 3058, 3065, 3089, 3107, 3141, 3144, 3147, 3160, 3534, 3593
Zero-point energy: 124.8 kcal/mol
Entropy at 298.15 K (vibrations below 60 cm^-1 counted as 60): 455.1 J/(mol K)
Rotational constants (GHz): 3.201, 0.613, 0.522

**CC(=O)OC(=N)CC#N, C5H6N2O2**

Frequencies (harmonic, cm-1): 40, 53, 89, 106, 150, 221, 344, 355, 392, 459, 498, 588, 631, 710, 824, 923, 960, 980, 992, 1034, 1073, 1078, 1229, 1234, 1321, 1360, 1412, 1464, 1478, 1485, 1731, 1830, 2306, 3068, 3076, 3144, 3151, 3188, 3523
Zero-point energy: 69.3 kcal/mol
Entropy at 298.15 K (vibrations below 60 cm^-1 counted as 60): 406.6 J/(mol K)
Rotational constants (GHz): 2.654, 1.124, 0.853

**CC(=O)OC(=N)CO, C4H7NO3**

Frequencies (harmonic, cm-1): 52, 75, 94, 136, 176, 329, 349, 401, 422, 524, 570, 592, 726, 880, 915, 946, 1022, 1054, 1064, 1073, 1139, 1240, 1264, 1278, 1367, 1412, 1478, 1484, 1486, 1511, 1732, 1830, 3025, 3057, 3068, 3144, 3186, 3549, 3716
Zero-point energy: 73.4 kcal/mol
Entropy at 298.15 K (vibrations below 60 cm^-1 counted as 60): 388.9 J/(mol K)
Rotational constants (GHz): 5.374, 1.136, 0.949

**CC(=O)OC(=N)Cc1ccc(N)cc1, C10H12N2O2**

Frequencies (harmonic, cm-1): 24, 46, 67, 76, 92, 114, 165, 197, 279, 289, 335, 361, 403, 410, 418, 462, 515, 525, 580, 628, 651, 652, 658, 726, 794, 817, 834, 842, 867, 918, 947, 961, 970, 977, 1023, 1035, 1068, 1093, 1095, 1144, 1200, 1201, 1228, 1240, 1305, 1323, 1331, 1353, 1364, 1409, 1469, 1478, 1478, 1486, 1560, 1634, 1658, 1676, 1740, 1817, 3062, 3082, 3135, 3141, 3165, 3169, 3182, 3183, 3187, 3483, 3565, 3668
Zero-point energy: 131.6 kcal/mol
Entropy at 298.15 K (vibrations below 60 cm^-1 counted as 60): 488.1 J/(mol K)
Rotational constants (GHz): 1.162, 0.472, 0.401

**CC(=O)OC(=N)Cc1cccs1, C8H9NO2S**

Frequencies (harmonic, cm-1): 32, 56, 69, 79, 112, 114, 180, 271, 302, 352, 424, 467, 497, 554, 578, 592, 653, 655, 712, 736, 769, 803, 853, 872, 914, 920, 949, 972, 1022, 1060, 1068, 1090, 1100, 1158, 1219, 1239, 1286, 1326, 1337, 1398, 1409, 1468, 1478, 1481, 1486, 1580, 1744, 1819, 3062, 3084, 3137, 3140, 3183, 3210, 3225, 3254, 3485
Zero-point energy: 100.1 kcal/mol
Entropy at 298.15 K (vibrations below 60 cm^-1 counted as 60): 457.6 J/(mol K)
Rotational constants (GHz): 1.218, 0.693, 0.543